Vibrations (computed, isolated molecules, harmonic)

OB(O)[C@@H]1CCC[C@H]2CCCO[C@@H]21, C9H17BO3

Frequencies (harmonic, cm-1): 64, 88, 116, 158, 206, 256, 294, 313, 341, 357, 378, 413, 435, 461, 469, 516, 573, 578, 618, 690, 754, 779, 849, 854, 869, 875, 892, 923, 930, 990, 1014, 1032, 1033, 1050, 1078, 1088, 1115, 1125, 1129, 1138, 1147, 1187, 1214, 1235, 1251, 1270, 1283, 1301, 1312, 1329, 1339, 1362, 1369, 1377, 1382, 1386, 1398, 1405, 1416, 1431, 1437, 1484, 1489, 1495, 1497, 1506, 1511, 2944, 2992, 2996, 3000, 3007, 3014, 3016, 3031, 3036, 3064, 3073, 3081, 3087, 3098, 3108, 3695, 3847
Zero-point energy: 698 kJ/mol
Entropy at 298.15 K (vibrations below 60 cm^-1 counted as 60): 438.6 J/(mol K)
Rotational constants (GHz): 1.154, 0.704, 0.524

OB(O)[C@@H]1CCC[C@H]2CCCO[C@H]21, C9H17BO3

Frequencies (harmonic, cm-1): 56, 86, 144, 163, 201, 240, 282, 295, 336, 351, 376, 419, 450, 471, 498, 522, 541, 604, 618, 634, 788, 809, 830, 858, 866, 878, 901, 904, 947, 964, 1011, 1014, 1028, 1048, 1071, 1074, 1104, 1118, 1123, 1138, 1162, 1189, 1211, 1230, 1252, 1259, 1286, 1314, 1322, 1332, 1355, 1363, 1370, 1383, 1385, 1389, 1397, 1399, 1417, 1420, 1452, 1485, 1486, 1493, 1499, 1504, 1517, 2991, 3007, 3014, 3015, 3025, 3030, 3037, 3038, 3039, 3052, 3068, 3076, 3082, 3092, 3110, 3684, 3905
Zero-point energy: 699 kJ/mol
Entropy at 298.15 K (vibrations below 60 cm^-1 counted as 60): 438.8 J/(mol K)
Rotational constants (GHz): 1.067, 0.740, 0.495

OB(O)[C@@H]1CCC[C@@H]2CCSC[C@@H]2NC1, C10H20BNO2S

Frequencies (harmonic, cm-1): 43, 57, 90, 103, 135, 169, 222, 249, 257, 270, 286, 327, 348, 364, 402, 429, 434, 448, 456, 484, 490, 558, 587, 605, 668, 690, 709, 759, 785, 800, 808, 856, 882, 901, 925, 944, 953, 956, 964, 1018, 1021, 1038, 1046, 1069, 1098, 1109, 1137, 1144, 1153, 1167, 1180, 1216, 1222, 1244, 1258, 1271, 1282, 1302, 1308, 1324, 1332, 1356, 1370, 1374, 1383, 1388, 1396, 1400, 1414, 1427, 1429, 1467, 1478, 1483, 1487, 1489, 1500, 1502, 1514, 2926, 2970, 3007, 3012, 3015, 3023, 3039, 3044, 3048, 3054, 3065, 3073, 3076, 3078, 3099, 3108, 3109, 3540, 3867, 3872
Zero-point energy: 809 kJ/mol
Entropy at 298.15 K (vibrations below 60 cm^-1 counted as 60): 499.4 J/(mol K)
Rotational constants (GHz): 1.114, 0.303, 0.274